Computed positions (Å) and forces (eV/Å, ±0.009), one bond to hydrogen stretched or pressed. Atoms in the order of the SMILES, hydrogens last

molecule	bond	relaxed length (Å)	length (Å)	force on H, away from its neighbour (eV/Å)	energy above the relaxed shape (eV)
NC(=O)/C=C/COO	N1–H9	1.004	1.304	-5.864	1.193
C#C[C@@H]1C[C@H]1/C=C/CN	C5–H14	1.082	1.190	-2.723	0.163

**NC(=O)/C=C/COO**

atom	x (Å)	y (Å)	z (Å)	Fx (eV/Å)	Fy (eV/Å)	Fz (eV/Å)
N1	-0.212	2.800	-0.741	-2.192	4.800	0.331
C2	-0.889	1.773	-0.157	-0.239	0.468	0.072
O3	-1.975	1.927	0.370	-0.030	-0.090	0.032
C4	-0.192	0.461	-0.233	0.110	0.044	-0.078
C5	-0.744	-0.612	0.325	-0.022	0.000	0.009
C6	-0.149	-1.980	0.308	0.031	-0.010	0.012
O7	1.087	-2.072	-0.374	-0.013	0.007	0.009
O8	2.071	-1.411	0.471	0.002	-0.010	-0.007
H9	-0.717	3.999	-0.657	2.230	-5.415	-0.312
H10	0.714	2.679	-1.098	0.148	0.205	-0.061
H11	0.765	0.396	-0.734	-0.008	-0.016	0.005
H12	-1.698	-0.497	0.826	-0.003	0.001	0.002
H13	-0.797	-2.665	-0.242	-0.007	0.002	-0.011
H14	-0.040	-2.365	1.325	-0.005	0.007	-0.007
H15	2.661	-2.155	0.635	-0.001	0.006	0.005

**C#C[C@@H]1C[C@H]1/C=C/CN**

atom	x (Å)	y (Å)	z (Å)	Fx (eV/Å)	Fy (eV/Å)	Fz (eV/Å)
C1	2.605	3.711	-0.610	0.013	0.023	0.003
C2	2.066	2.635	-0.682	0.001	-0.027	-0.014
C3	1.407	1.360	-0.761	-0.017	0.091	0.048
C4	0.106	1.237	-1.521	-0.029	0.030	0.021
C5	0.089	1.153	-0.030	-0.803	2.076	1.184
C6	-0.139	-0.123	0.683	-0.035	0.054	0.060
C7	-0.684	-1.220	0.154	-0.012	0.006	-0.036
C8	-0.869	-2.497	0.909	-0.004	-0.031	0.012
N9	-2.279	-2.889	0.873	0.019	-0.007	-0.011
H10	3.085	4.656	-0.549	-0.008	-0.009	-0.001
H11	2.058	0.497	-0.793	0.006	-0.015	0.010
H12	-0.275	2.137	-1.977	0.005	-0.013	-0.005
H13	-0.037	0.330	-2.089	-0.012	0.009	0.010
H14	-0.293	2.127	0.536	0.876	-2.234	-1.288
H15	0.185	-0.150	1.719	0.007	0.007	-0.008
H16	-1.049	-1.216	-0.867	0.004	0.001	0.013
H17	-0.300	-3.293	0.425	-0.008	0.021	0.004
H18	-0.465	-2.378	1.921	0.005	0.002	-0.004
H19	-2.411	-3.778	1.337	0.000	0.009	-0.005
H20	-2.837	-2.209	1.372	-0.008	0.006	0.010